## Calculated electron affinities of radicals (gas phase, 298.15 K, ±1.9 kJ/mol)

radical,anion,electron affinity (kJ/mol)
C[C](C=O)C(F)(F)F,C[C-](C=O)C(F)(F)F,251